Torsional profiles, computed (isolated molecules, the rest relaxed at each angle, atoms numbered as in the SMILES, hydrogens last, ±0.1 kcal/mol)

CCC=S:

C1-C2-C3-S4 angle (degrees)  torsional energy (kcal/mol)
0                            0.0
15                           0.3
30                           1.0
45                           1.7
60                           1.9
75                           1.5
90                           0.9
105                          0.6
120                          0.5
135                          0.7
150                          1.1
165                          1.7
180                          2.0
195                          1.7
210                          1.1
225                          0.7
240                          0.5
255                          0.6
270                          0.9
285                          1.5
300                          1.9
315                          1.7
330                          1.0
345                          0.3

C#CC[C@@H]1C=COC1:

C2-C3-C4-C5 angle (degrees)  torsional energy (kcal/mol)
0                            5.5
15                           4.9
30                           3.3
45                           1.8
60                           1.1
75                           1.7
90                           3.0
105                          4.4
120                          4.8
135                          3.9
150                          2.1
165                          0.5
180                          0.0
195                          0.7
210                          2.1
225                          3.6
240                          4.1
255                          3.4
270                          2.0
285                          0.8
300                          0.5
315                          1.5
330                          3.2
345                          4.9

c1ccc(C[C@@H]2CCN=N2)cc1:

C4-C5-C6-C7 angle (degrees)  torsional energy (kcal/mol)
0                            3.8
15                           2.8
30                           1.1
45                           0.0
60                           0.0
75                           1.3
90                           3.4
105                          5.4
120                          6.3
135                          5.7
150                          4.0
165                          2.3
180                          1.1
195                          1.0
210                          1.8
225                          2.8
240                          3.2
255                          2.5
270                          1.3
285                          0.3
300                          0.1
315                          1.0
330                          2.5
345                          3.7

Clc1ccc(-c2ccn[nH]2)cc1:

C4-C5-C6-C7 angle (degrees)  torsional energy (kcal/mol)
0                            0.4
15                           0.2
30                           0.0
45                           0.3
60                           1.0
75                           1.8
90                           2.2
105                          1.8
120                          1.0
135                          0.3
150                          0.0
165                          0.2
180                          0.4
195                          0.2
210                          0.0
225                          0.3
240                          1.0
255                          1.8
270                          2.2
285                          1.8
300                          1.0
315                          0.3
330                          0.0
345                          0.2

O=C1CC(=O)N(S)C(=O)N1:

C4-N6-S7-H13 angle (degrees)  torsional energy (kcal/mol)
0                             0.0
15                            0.3
30                            0.8
45                            1.4
60                            1.5
75                            1.6
90                            1.6
105                           1.8
120                           1.8
135                           1.7
150                           1.2
165                           0.6
180                           0.3
195                           0.6
210                           1.2
225                           1.7
240                           1.8
255                           1.8
270                           1.6
285                           1.6
300                           1.5
315                           1.4
330                           0.8
345                           0.3